# Effects of one substituent, calculated (gas phase, 298.15 K, from a machine-learned potential, ±2 kJ/mol)

## Bond dissociation enthalpy

{"substituent": "bromo", "molecule": "Fc1ccc(CCCBr)cc1", "product": "Fc1ccc(C[CH]CBr)cc1 + [H]", "bond_dissociation_enthalpy_kj_per_mol": 404}
{"substituent": "chloro", "molecule": "Fc1ccc(CCCCl)cc1", "product": "Fc1ccc(C[CH]CCl)cc1 + [H]", "bond_dissociation_enthalpy_kj_per_mol": 412}
{"substituent": "H", "molecule": "CCCc1ccc(F)cc1", "product": "C[CH]Cc1ccc(F)cc1 + [H]", "bond_dissociation_enthalpy_kj_per_mol": 415}
{"substituent": "acetamido", "molecule": "CC(=O)NCCCc1ccc(F)cc1", "product": "CC(=O)NC[CH]Cc1ccc(F)cc1 + [H]", "bond_dissociation_enthalpy_kj_per_mol": 415}
{"substituent": "amino", "molecule": "NCCCc1ccc(F)cc1", "product": "NC[CH]Cc1ccc(F)cc1 + [H]", "bond_dissociation_enthalpy_kj_per_mol": 416}

{"substituent": "aminomethyl", "molecule": "CC(=O)NCC(O)CCN", "product": "CC(=O)N[CH]C(O)CCN + [H]", "bond_dissociation_enthalpy_kj_per_mol": 389}
{"substituent": "methoxy", "molecule": "COCC(O)CNC(C)=O", "product": "COCC(O)[CH]NC(C)=O + [H]", "bond_dissociation_enthalpy_kj_per_mol": 393}
{"substituent": "methoxycarbonyl", "molecule": "COC(=O)CC(O)CNC(C)=O", "product": "COC(=O)CC(O)[CH]NC(C)=O + [H]", "bond_dissociation_enthalpy_kj_per_mol": 394}
{"substituent": "cyano", "molecule": "CC(=O)NCC(O)CC#N", "product": "CC(=O)N[CH]C(O)CC#N + [H]", "bond_dissociation_enthalpy_kj_per_mol": 402}
{"substituent": "methylsulfonyl", "molecule": "CC(=O)NCC(O)CS(C)(=O)=O", "product": "CC(=O)N[CH]C(O)CS(C)(=O)=O + [H]", "bond_dissociation_enthalpy_kj_per_mol": 403}

## Proton affinity

{"substituent": "nitro", "molecule": "N#Cc1nc2ccc([N+](=O)[O-])cc2[nH]1", "product": "N#Cc1[nH]c2cc([N+](=O)[O-])ccc2[nH+]1", "proton_affinity_kj_per_mol": 854}
{"substituent": "trifluoromethyl", "molecule": "N#Cc1nc2ccc(C(F)(F)F)cc2[nH]1", "product": "N#Cc1[nH]c2cc(C(F)(F)F)ccc2[nH+]1", "proton_affinity_kj_per_mol": 869}
{"substituent": "acetyl", "molecule": "CC(=O)c1ccc2nc(C#N)[nH]c2c1", "product": "CC(=O)c1ccc2[nH+]c(C#N)[nH]c2c1", "proton_affinity_kj_per_mol": 884}
{"substituent": "ethynyl", "molecule": "C#Cc1ccc2nc(C#N)[nH]c2c1", "product": "C#Cc1ccc2[nH+]c(C#N)[nH]c2c1", "proton_affinity_kj_per_mol": 890}
{"substituent": "methylthio", "molecule": "CSc1ccc2nc(C#N)[nH]c2c1", "product": "CSc1ccc2[nH+]c(C#N)[nH]c2c1", "proton_affinity_kj_per_mol": 906}